Bond lengths and angles (computed, isolated molecules, atoms numbered as in the SMILES, hydrogens last):

CS/C(=C/NO)c1nccc2c(/C(C)=N\O)nc(NC(C)=O)cc12

| bond | length (Å) |
| --- | --- |
| C1-S2 | 1.807 |
| S2-C3 | 1.765 |
| C3=C4 | 1.347 |
| C4-N5 | 1.389 |
| N5-O6 | 1.421 |
| C3-C7 | 1.482 |
| C7:N8 | 1.320 |
| N8:C9 | 1.360 |
| C9:C10 | 1.366 |
| C10:C11 | 1.412 |
| C11:C12 | 1.421 |
| C12-C13 | 1.491 |
| C13-C14 | 1.494 |
| C13=N15 | 1.279 |
| N15-O16 | 1.404 |
| C12:N17 | 1.313 |
| N17:C18 | 1.356 |
| C18-N19 | 1.396 |
| N19-C20 | 1.372 |
| C20-C21 | 1.509 |
| C20=O22 | 1.214 |
| C18:C23 | 1.376 |
| C23:C24 | 1.410 |
| C24:C7 | 1.437 |
| C24:C11 | 1.411 |
| C1-H25 | 1.087 |
| C1-H26 | 1.088 |
| C1-H27 | 1.088 |
| C4-H28 | 1.081 |
| N5-H29 | 1.013 |
| O6-H30 | 0.960 |
| C9-H31 | 1.081 |
| C10-H32 | 1.080 |
| C14-H33 | 1.086 |
| C14-H34 | 1.090 |
| C14-H35 | 1.089 |
| O16-H36 | 0.960 |
| N19-H37 | 1.006 |
| C21-H38 | 1.085 |
| C21-H39 | 1.089 |
| C21-H40 | 1.088 |
| C23-H41 | 1.075 |

| angle | value (degrees) |
| --- | --- |
| C1-S2-C3 | 99.4 |
| S2-C3-C4 | 118.2 |
| S2-C3-C7 | 119.8 |
| C4-C3-C7 | 121.8 |
| C3-C4-N5 | 124.7 |
| C4-N5-O6 | 110.7 |
| C3-C7-N8 | 116.0 |
| C3-C7-C24 | 122.2 |
| N8-C7-C24 | 121.8 |
| C7-N8-C9 | 119.5 |
| N8-C9-C10 | 123.6 |
| C9-C10-C11 | 118.3 |
| C10-C11-C12 | 123.4 |
| C10-C11-C24 | 119.1 |

OCc1nc(Br)c[nH]1

| bond | length (Å) |
| --- | --- |
| O1-C2 | 1.420 |
| C2-C3 | 1.491 |
| C3:N4 | 1.315 |
| N4:C5 | 1.366 |
| C5-Br6 | 1.865 |
| C5:C7 | 1.366 |
| C7:N8 | 1.376 |
| N8:C3 | 1.352 |
| O1-H9 | 0.957 |
| C2-H10 | 1.091 |
| C2-H11 | 1.092 |
| C7-H12 | 1.073 |
| N8-H13 | 1.005 |

| angle | value (degrees) |
| --- | --- |
| O1-C2-C3 | 106.8 |
| C2-C3-N4 | 125.8 |
| C2-C3-N8 | 122.0 |
| N4-C3-N8 | 112.2 |
| C3-N4-C5 | 104.3 |
| N4-C5-Br6 | 121.7 |
| N4-C5-C7 | 111.9 |
| Br6-C5-C7 | 126.5 |
| C5-C7-N8 | 104.2 |
| C7-N8-C3 | 107.5 |